## Reaction enthalpies from bond strengths (computed, isolated molecules, 298.15 K, bond dissociation enthalpies in kJ/mol, machine-learned potential, ±2 kJ/mol)

C=Cc1cccc(CC2CCC2)c1 + hydrogen peroxide (OO) → C=Cc1cccc(CO)c1 + hydroxycyclobutane (OC1CCC1): ΔH -209.9 kJ/mol
  broken: C-C in C=Cc1cccc(CC2CCC2)c1 329.5, O-O in hydrogen peroxide (OO) 209.5
  formed: C-O in C=Cc1cccc(CO)c1 340.0, C-O in hydroxycyclobutane (OC1CCC1) 408.9

C=Cc1cccc(CCC)c1 + hydrogen peroxide (OO) → C=Cc1cccc(C(O)CC)c1 + water (O): ΔH -271.2 kJ/mol
  broken: C-H in C=Cc1cccc(CCC)c1 368.6, O-O in hydrogen peroxide (OO) 209.5
  formed: C-O in C=Cc1cccc(C(O)CC)c1 352.9, H-O in water (O) 496.4